## Computed enthalpies of isomers of C6H7NOSSi (isolated molecules, 298.15 K, machine-learned potential, ±0.5 kcal/mol)

isomer: ΔH relative to the lowest isomer listed (kcal/mol)
- N#C[SiH2]OCc1cccs1: 0.0
- N#CCO[SiH2]c1cccs1: 5.5